Conformers (computed, isolated molecules, atoms numbered as in the SMILES, hydrogens last, ±0.4 kJ/mol)

**CC(=O)Nc1nnnn1C=O**

conformer: shape | ΔE (kJ/mol)
1: C1-C2-N4-C5 1°; C2-N4-C5-N6 -1°; N8-N9-C10-O11 180°; hydrogen bond N4-H···O11 2.12 Å | 0.0
2: C1-C2-N4-C5 180°; C2-N4-C5-N6 1°; N8-N9-C10-O11 180°; hydrogen bond N4-H···O11 2.07 Å | 14.1
3: C1-C2-N4-C5 -172°; C2-N4-C5-N6 129°; N8-N9-C10-O11 162° | 16.5
4: C1-C2-N4-C5 -163°; C2-N4-C5-N6 131°; N8-N9-C10-O11 -8° | 24.2

**CC(=O)Nc1nnno1**

1: C1-C2-N4-C5 -2°; C2-N4-C5-N6 0° | 0.0
2: C1-C2-N4-C5 1°; C2-N4-C5-N6 178° | 2.9
3: C1-C2-N4-C5 180°; C2-N4-C5-N6 -178° | 9.2
4: C1-C2-N4-C5 -180°; C2-N4-C5-N6 0° | 16.9

**CC(=O)Nc1nnoc1CSc1nc2cccc(C)c2o1**

1: C1-C2-N4-C5 4°; C2-N4-C5-N6 38°; O8-C9-C10-S11 75°; C9-C10-S11-C12 79°; C10-S11-C12-N13 -2°; hydrogen bond N4-H···N13 1.97 Å | 0.0
2: C1-C2-N4-C5 2°; C2-N4-C5-N6 41°; O8-C9-C10-S11 75°; C9-C10-S11-C12 80°; C10-S11-C12-N13 -3°; hydrogen bond N4-H···N13 1.99 Å | 0.1
3: C1-C2-N4-C5 -5°; C2-N4-C5-N6 -36°; O8-C9-C10-S11 -75°; C9-C10-S11-C12 -78°; C10-S11-C12-N13 0°; hydrogen bond N4-H···N13 1.97 Å | 0.1
4: C1-C2-N4-C5 176°; C2-N4-C5-N6 147°; O8-C9-C10-S11 70°; C9-C10-S11-C12 74°; C10-S11-C12-N13 5° | 3.5
5: C1-C2-N4-C5 178°; C2-N4-C5-N6 147°; O8-C9-C10-S11 71°; C9-C10-S11-C12 76°; C10-S11-C12-N13 4° | 3.6